Geometry of FC(F)(F)CC[C@H](Br)[C@@H]1CO1, C6H8BrF3O, calculated (gas phase, Å, at the energy minimum)

Rotational constants (GHz): 1.027, 0.420, 0.326

19
C6H8BrF3O
C 1.958 0.408 -1.053
C -0.227 -0.045 0.180
H 2.287 -0.771 0.783
O 2.433 1.211 0.026
Br 0.130 -1.189 -2.426
H 0.037 1.131 -1.607
C -2.421 -0.189 1.383
C -1.741 0.024 0.061
F -3.752 -0.161 1.257
H 0.067 -1.030 0.540
C 0.464 0.247 -1.135
F -2.099 -1.371 1.926
F -2.089 0.754 2.276
H 0.125 0.697 0.900
H -2.114 -0.738 -0.622
C 2.762 -0.185 0.009
H -2.062 0.998 -0.310
H 2.437 0.611 -2.004
H 3.804 -0.404 -0.183